## Calculated proton affinities (isolated molecules, 298.15 K, from a machine-learned potential, ±2 kJ/mol)

### Clc1ccc2nc(-c3ccccc3)[nH]c2c1

ion formed: atom; proton affinity (kJ/mol)
Clc1ccc2[nH+]c(-c3ccccc3)[nH]c2c1: N; 962.6

### CSC1CC(S)N(C=O)C1CO

CSC1CC(S)N(C=[OH+])C1CO: O; 915.6
C[SH+]C1CC(S)N(C=O)C1CO: S; 849.8

### C#Cc1conc1NC

C#Cc1co[nH+]c1NC: N; 901.5
C#Cc1conc1[NH2+]C: N; 855.7

### CC(=O)OC1CCC(CC#N)C1

CC(=[OH+])OC1CCC(CC#N)C1: O; 882.0
CC(=O)[OH+]C1CCC(CC#N)C1: O; 822.4
CC(=O)OC1CCC(CC#[NH+])C1: N; 805.5